## Enthalpies of homolysis (computed, gas phase, 298.15 K, machine-learned potential, ±2 kJ/mol)

### O=C(C=CCCO)CC1CC1

| bond | radicals formed | enthalpy of homolysis (kJ/mol) |
| --- | --- | --- |
| C-C | [CH2]C=CC(=O)CC1CC1 + [CH2]O | 293 |
| C-C | O=[C]C=CCCO + [CH2]C1CC1 | 337 |
| C-H | O=C(C=C[CH]CO)CC1CC1 + [H] | 351 |
| C-H | O=C([CH]C1CC1)C=CCCO + [H] | 363 |
| C-C | [CH2]C(=O)C=CCCO + [CH]1CC1 | 386 |
| C-H | O=C(C=CC[CH]O)CC1CC1 + [H] | 387 |
| C-O | [CH2]CC=CC(=O)CC1CC1 + [OH] | 400 |
| C-C | O=[C]CC1CC1 + [CH]=CCCO | 403 |
| C-C | [CH]=CC(=O)CC1CC1 + [CH2]CO | 427 |
| C-H | O=C(C=[C]CCO)CC1CC1 + [H] | 446 |
| C-H | O=C(C=CCCO)C[C]1CC1 + [H] | 446 |
| O-H | [O]CCC=CC(=O)CC1CC1 + [H] | 446 |
| C-H | O=C([C]=CCCO)CC1CC1 + [H] | 455 |
| C-H | O=C(C=CCCO)CC1[CH]C1 + [H] | 455 |

### O=C(C=CCCO)CCc1ccccc1

| bond | radicals formed | enthalpy of homolysis (kJ/mol) |
| --- | --- | --- |
| C-C | [CH2]C=CC(=O)CCc1ccccc1 + [CH2]O | 294 |
| C-C | [CH2]C(=O)C=CCCO + [CH2]c1ccccc1 | 301 |
| C-C | O=[C]C=CCCO + [CH2]Cc1ccccc1 | 354 |
| C-H | O=C(C=C[CH]CO)CCc1ccccc1 + [H] | 355 |
| C-H | O=C(C=CCCO)C[CH]c1ccccc1 + [H] | 368 |
| C-H | O=C(C=CC[CH]O)CCc1ccccc1 + [H] | 388 |
| C-H | O=C([CH]Cc1ccccc1)C=CCCO + [H] | 390 |
| C-O | [CH2]CC=CC(=O)CCc1ccccc1 + [OH] | 398 |
| C-C | O=[C]CCc1ccccc1 + [CH]=CCCO | 404 |
| C-C | [CH]=CC(=O)CCc1ccccc1 + [CH2]CO | 429 |
| C-C | [CH2]CC(=O)C=CCCO + [c]1ccccc1 | 431 |
| O-H | [O]CCC=CC(=O)CCc1ccccc1 + [H] | 443 |
| C-H | O=C(C=[C]CCO)CCc1ccccc1 + [H] | 447 |
| C-H | O=C([C]=CCCO)CCc1ccccc1 + [H] | 447 |
| C-H | O=C(C=CCCO)CCc1[c]cccc1 + [H] | 472 |
| C-H | O=C(C=CCCO)CCc1c[c]ccc1 + [H] | 473 |
| C-H | O=C(C=CCCO)CCc1cc[c]cc1 + [H] | 475 |

### O=C(C=CCCO)CO

| bond | radicals formed | enthalpy of homolysis (kJ/mol) |
| --- | --- | --- |
| C-C | [CH2]C=CC(=O)CO + [CH2]O | 292 |
| C-H | O=C([CH]O)C=CCCO + [H] | 333 |
| C-C | O=[C]C=CCCO + [CH2]O | 345 |
| C-H | O=C(C=C[CH]CO)CO + [H] | 356 |
| C-O | [CH2]C(=O)C=CCCO + [OH] | 376 |
| C-H | O=C(C=CC[CH]O)CO + [H] | 389 |
| C-O | [CH2]CC=CC(=O)CO + [OH] | 398 |
| C-C | O=[C]CO + [CH]=CCCO | 416 |
| C-C | [CH]=CC(=O)CO + [CH2]CO | 429 |
| O-H | [O]CCC=CC(=O)CO + [H] | 443 |
| C-H | O=C(C=[C]CCO)CO + [H] | 448 |
| O-H | [O]CC(=O)C=CCCO + [H] | 454 |
| C-H | O=C([C]=CCCO)CO + [H] | 460 |

### O=C(C=CCCc1ccccc1)CC1CC1

| bond | radicals formed | enthalpy of homolysis (kJ/mol) |
| --- | --- | --- |
| C-C | [CH2]C=CC(=O)CC1CC1 + [CH2]c1ccccc1 | 256 |
| C-C | O=[C]C=CCCc1ccccc1 + [CH2]C1CC1 | 338 |
| C-H | O=C(C=C[CH]Cc1ccccc1)CC1CC1 + [H] | 348 |
| C-H | O=C([CH]C1CC1)C=CCCc1ccccc1 + [H] | 369 |
| C-H | O=C(C=CC[CH]c1ccccc1)CC1CC1 + [H] | 371 |
| C-C | [CH2]C(=O)C=CCCc1ccccc1 + [CH]1CC1 | 393 |
| C-C | O=[C]CC1CC1 + [CH]=CCCc1ccccc1 | 407 |
| C-C | [CH]=CC(=O)CC1CC1 + [CH2]Cc1ccccc1 | 429 |
| C-C | [CH2]CC=CC(=O)CC1CC1 + [c]1ccccc1 | 436 |
| C-H | O=C(C=CCCc1ccccc1)C[C]1CC1 + [H] | 446 |
| C-H | O=C([C]=CCCc1ccccc1)CC1CC1 + [H] | 449 |
| C-H | O=C(C=[C]CCc1ccccc1)CC1CC1 + [H] | 449 |
| C-H | O=C(C=CCCc1ccccc1)CC1[CH]C1 + [H] | 454 |
| C-H | O=C(C=CCCc1c[c]ccc1)CC1CC1 + [H] | 471 |
| C-H | O=C(C=CCCc1[c]cccc1)CC1CC1 + [H] | 472 |
| C-H | O=C(C=CCCc1cc[c]cc1)CC1CC1 + [H] | 472 |

### O=C(C=CCCc1ccccc1)CCO

| bond | radicals formed | enthalpy of homolysis (kJ/mol) |
| --- | --- | --- |
| C-C | [CH2]C=CC(=O)CCO + [CH2]c1ccccc1 | 254 |
| C-H | O=C(C=C[CH]Cc1ccccc1)CCO + [H] | 350 |
| C-C | [CH2]C(=O)C=CCCc1ccccc1 + [CH2]O | 353 |
| C-C | O=[C]C=CCCc1ccccc1 + [CH2]CO | 361 |
| C-H | O=C(C=CC[CH]c1ccccc1)CCO + [H] | 369 |
| C-H | O=C([CH]CO)C=CCCc1ccccc1 + [H] | 395 |
| C-H | O=C(C=CCCc1ccccc1)C[CH]O + [H] | 397 |
| C-O | [CH2]CC(=O)C=CCCc1ccccc1 + [OH] | 404 |
| C-C | O=[C]CCO + [CH]=CCCc1ccccc1 | 413 |
| C-C | [CH]=CC(=O)CCO + [CH2]Cc1ccccc1 | 431 |
| C-C | [CH2]CC=CC(=O)CCO + [c]1ccccc1 | 433 |
| C-H | O=C(C=[C]CCc1ccccc1)CCO + [H] | 449 |
| C-H | O=C([C]=CCCc1ccccc1)CCO + [H] | 451 |
| O-H | [O]CCC(=O)C=CCCc1ccccc1 + [H] | 453 |
| C-H | O=C(C=CCCc1[c]cccc1)CCO + [H] | 471 |
| C-H | O=C(C=CCCc1c[c]ccc1)CCO + [H] | 471 |
| C-H | O=C(C=CCCc1cc[c]cc1)CCO + [H] | 473 |

### O=C(C=CCCc1ccccc1)CCl

| bond | radicals formed | enthalpy of homolysis (kJ/mol) |
| --- | --- | --- |
| C-C | [CH2]C=CC(=O)CCl + [CH2]c1ccccc1 | 252 |
| C-Cl | [CH2]C(=O)C=CCCc1ccccc1 + [Cl] | 322 |
| C-C | O=[C]C=CCCc1ccccc1 + [CH2]Cl | 332 |
| C-H | O=C(C=C[CH]Cc1ccccc1)CCl + [H] | 347 |
| C-H | O=C(C=CC[CH]c1ccccc1)CCl + [H] | 369 |
| C-H | O=C([CH]Cl)C=CCCc1ccccc1 + [H] | 381 |
| C-C | O=[C]CCl + [CH]=CCCc1ccccc1 | 407 |
| C-C | [CH]=CC(=O)CCl + [CH2]Cc1ccccc1 | 432 |
| C-C | [CH2]CC=CC(=O)CCl + [c]1ccccc1 | 433 |
| C-H | O=C([C]=CCCc1ccccc1)CCl + [H] | 448 |
| C-H | O=C(C=[C]CCc1ccccc1)CCl + [H] | 450 |
| C-H | O=C(C=CCCc1[c]cccc1)CCl + [H] | 470 |
| C-H | O=C(C=CCCc1c[c]ccc1)CCl + [H] | 470 |
| C-H | O=C(C=CCCc1cc[c]cc1)CCl + [H] | 473 |